**Calculated isomers (gas phase, 298.15 K)**

C6H11NO (±0.8 kJ/mol):

isomer: enthalpy above the lowest of these (kJ/mol)
- C=CC[C@H]1N[C@H]1OC: 0.0
- C=CC[C@H]1N[C@@H]1OC: 2.3

C7H12O3S (±0.9 kJ/mol):

- CC#C[C@](O)(C[S@@](C)=O)OC: 0.0
- CC#C[C@](O)(C[S@](C)=O)OC: 2.0

C7H12O2 (±0.8 kJ/mol):

- C1CO[C@H]2COC[C@H]2C1: 0.0
- C1CO[C@H]2COC[C@@H]2C1: 13.7

C6H11NO3S (±0.9 kJ/mol):

- C[S@](=O)CC(=N)OC[C@H]1CO1: 0.0
- C[S@](=O)CC(=N)OC[C@@H]1CO1: 3.8

C16H25F2N3OS (±1.4 kJ/mol):

- CCCO[C@H]1CC[C@@](CCC(F)(F)c2ccnnc2)(SC)NC1: 0.0
- CCCO[C@H]1CC[C@](CCC(F)(F)c2ccnnc2)(SC)NC1: 6.6

C11H12ClNO (±1 kJ/mol):

- C=C[C@H](Cl)OC/C=C/c1ccncc1: 0.0
- C=C[C@H](Cl)OC/C=C\c1ccncc1: 8.5

C7H6O (±1.5 kJ/mol):

- benzaldehyde, O=Cc1ccccc1: 0.0
- C#CCCC(=O)C#C: 344.4

C15H23N3O2 (±1.3 kJ/mol):

- CC(C)CN[C@]1(C(=O)c2ccccn2)CCC[C@@H]1NO: 0.0
- CC(C)CN[C@]1(C(=O)c2ccccn2)CCC[C@H]1NO: 0.4